Enthalpies of homolysis (computed, isolated molecules, 298.15 K, from a machine-learned potential, ±2 kJ/mol):

O=C(Cc1ccc(Cl)cc1)C(O)[SiH3]

bond: radicals formed | enthalpy of homolysis (kJ/mol)
C-H: O=C(Cc1c[c]c(Cl)cc1)C(O)[SiH3] + hydrogen atom ([H]) | 479.4
C-H: O=C(Cc1[c]cc(Cl)cc1)C(O)[SiH3] + hydrogen atom ([H]) | 472.4
O-H: [O]C([SiH3])C(=O)Cc1ccc(Cl)cc1 + hydrogen atom ([H]) | 410.8
C-C: [CH2]C(=O)C(O)[SiH3] + Clc1cc[c]cc1 | 408.7
C-Cl: O=C(Cc1cc[c]cc1)C(O)[SiH3] + chlorine atom ([Cl]) | 405.9
Si-H: O=C(Cc1ccc(Cl)cc1)C(O)[SiH2] + hydrogen atom ([H]) | 386.0
C-O: O=C([CH][SiH3])Cc1ccc(Cl)cc1 + hydroxyl radical ([OH]) | 362.1
C-H: O=C([CH]c1ccc(Cl)cc1)C(O)[SiH3] + hydrogen atom ([H]) | 347.0
C-C: O=[C]Cc1ccc(Cl)cc1 + O[CH][SiH3] | 330.7
C-H: O=C(Cc1ccc(Cl)cc1)[C](O)[SiH3] + hydrogen atom ([H]) | 327.5
C-C: O=[C]C(O)[SiH3] + [CH2]c1ccc(Cl)cc1 | 310.7
C-Si: O=C([CH]O)Cc1ccc(Cl)cc1 + [SiH3] | 272.6

C=Cc1oc(C2CC2)cc1N(C)C

C-C: C=Cc1o[c]cc1N(C)C + [CH]1CC1 | 504.0
C-H: C=Cc1oc(C2CC2)[c]c1N(C)C + hydrogen atom ([H]) | 499.2
C-C: vinyl radical ([CH]=C) + CN(C)c1[c]oc(C2CC2)c1 | 496.4
C-H: [CH]=Cc1oc(C2CC2)cc1N(C)C + hydrogen atom ([H]) | 471.9
C-H: C=Cc1oc(C2[CH]C2)cc1N(C)C + hydrogen atom ([H]) | 454.7
C-H: C=[C]c1oc(C2CC2)cc1N(C)C + hydrogen atom ([H]) | 427.0
C-N: C=Cc1[c]cc(C2CC2)o1 + C[N]C | 413.2
C-H: C=Cc1oc([C]2CC2)cc1N(C)C + hydrogen atom ([H]) | 384.7
C-H: [CH2]N(C)c1cc(C2CC2)oc1C=C + hydrogen atom ([H]) | 377.1
C-N: C=Cc1oc(C2CC2)cc1[N]C + methyl radical ([CH3]) | 253.3

CNc1cccc(C(C)(C)C)c1

C-H: CNc1[c]ccc(C(C)(C)C)c1 + hydrogen atom ([H]) | 472.9
C-H: CNc1cc[c]c(C(C)(C)C)c1 + hydrogen atom ([H]) | 470.1
C-H: CNc1c[c]cc(C(C)(C)C)c1 + hydrogen atom ([H]) | 468.6
C-H: CNc1[c]c(C(C)(C)C)ccc1 + hydrogen atom ([H]) | 465.7
C-H: [CH2]C(C)(C)c1cccc(NC)c1 + hydrogen atom ([H]) | 426.4
C-N: C[NH] + CC(C)(C)c1c[c]ccc1 | 418.9
C-C: CNc1c[c]ccc1 + tert-butyl radical (C[C](C)C) | 409.4
C-H: [CH2]Nc1cccc(C(C)(C)C)c1 + hydrogen atom ([H]) | 382.0
N-H: C[N]c1cccc(C(C)(C)C)c1 + hydrogen atom ([H]) | 368.0
C-C: CNc1cccc([C](C)C)c1 + methyl radical ([CH3]) | 317.4
C-N: methyl radical ([CH3]) + CC(C)(C)c1cccc([NH])c1 | 299.2